## Conformers, computed (gas phase, atoms numbered as in the SMILES, hydrogens last, ±0.1 kcal/mol)

### O=C(O)N(c1ccccc1)C1CCC1

| conformer | shape | relative energy (kcal/mol) |
| --- | --- | --- |
| 1 | O1-C2-O3-H15 0°; O1-C2-N4-C5 179°; C2-N4-C5-C6 -88°; C2-N4-C11-C12 -127° | 0.00 |
| 2 | O1-C2-O3-H15 -1°; O1-C2-N4-C5 168°; C2-N4-C5-C6 -115°; C2-N4-C11-C12 -58° | 0.85 |
| 3 | O1-C2-O3-H15 0°; O1-C2-N4-C5 -177°; C2-N4-C5-C6 118°; C2-N4-C11-C12 55° | 1.10 |
| 4 | O1-C2-O3-H15 1°; O1-C2-N4-C5 10°; C2-N4-C5-C6 124°; C2-N4-C11-C12 56° | 1.45 |
| 5 | O1-C2-O3-H15 0°; O1-C2-N4-C5 4°; C2-N4-C5-C6 -55°; C2-N4-C11-C12 55° | 2.52 |

### O=C(O)N(c1ccccc1)c1ccc(F)cc1

| conformer | shape | relative energy (kcal/mol) |
| --- | --- | --- |
| 1 | O1-C2-O3-H18 0°; O1-C2-N4-C5 3°; C2-N4-C5-C6 38°; C2-N4-C11-C12 66° | 0.00 |
| 2 | O1-C2-O3-H18 -177°; O1-C2-N4-C5 -174°; C2-N4-C5-C6 61°; C2-N4-C11-C12 -140° | 3.67 |

### O=C(O)N(c1ccco1)C(F)(F)F

| conformer | shape | relative energy (kcal/mol) |
| --- | --- | --- |
| 1 | O1-C2-O3-H14 1°; O1-C2-N4-C5 -176°; C2-N4-C5-C6 -94°; C2-N4-C10-F11 -58° | 0.00 |
| 2 | O1-C2-O3-H14 0°; O1-C2-N4-C5 0°; C2-N4-C5-C6 0°; C2-N4-C10-F11 -180° | 8.11 |
| 3 | O1-C2-O3-H14 -180°; O1-C2-N4-C5 -180°; C2-N4-C5-C6 179°; C2-N4-C10-F11 180° | 10.32 |
| 4 | O1-C2-O3-H14 0°; O1-C2-N4-C5 0°; C2-N4-C5-C6 179°; C2-N4-C10-F11 -60° | 10.65 |

### O=C(O)N(c1ccco1)C(F)F

| conformer | shape | relative energy (kcal/mol) |
| --- | --- | --- |
| 1 | O1-C2-O3-H13 0°; O1-C2-N4-C5 -1°; C2-N4-C5-C6 101°; C2-N4-C10-F11 127° | 0.00 |
| 2 | O1-C2-O3-H13 0°; O1-C2-N4-C5 -1°; C2-N4-C5-C6 3°; C2-N4-C10-F11 -122° | 2.69 |
| 3 | O1-C2-O3-H13 0°; O1-C2-N4-C5 180°; C2-N4-C5-C6 1°; C2-N4-C10-F11 -122° | 3.06 |
| 4 | O1-C2-O3-H13 -180°; O1-C2-N4-C5 180°; C2-N4-C5-C6 -180°; C2-N4-C10-F11 -121° | 4.21 |
| 5 | O1-C2-O3-H13 0°; O1-C2-N4-C5 180°; C2-N4-C5-C6 0°; C2-N4-C10-F11 -59° | 5.70 |

### O=C(O)N(c1cccs1)C1CCC1

| conformer | shape | relative energy (kcal/mol) |
| --- | --- | --- |
| 1 | O1-C2-O3-H14 1°; O1-C2-N4-C5 -180°; C2-N4-C5-C6 -96°; C2-N4-C10-C11 125° | 0.00 |
| 2 | O1-C2-O3-H14 -1°; O1-C2-N4-C5 176°; C2-N4-C5-C6 91°; C2-N4-C10-C11 -56° | 1.47 |
| 3 | O1-C2-O3-H14 1°; O1-C2-N4-C5 10°; C2-N4-C5-C6 -86°; C2-N4-C10-C11 64° | 2.34 |
| 4 | O1-C2-O3-H14 2°; O1-C2-N4-C5 15°; C2-N4-C5-C6 144°; C2-N4-C10-C11 45° | 2.65 |
| 5 | O1-C2-O3-H14 0°; O1-C2-N4-C5 3°; C2-N4-C5-C6 -95°; C2-N4-C10-C11 -55° | 3.39 |

### O=C(O)N(c1ccncc1)c1ccco1

| conformer | shape | relative energy (kcal/mol) |
| --- | --- | --- |
| 1 | O1-C2-O3-H16 1°; O1-C2-N4-C5 -1°; C2-N4-C5-C6 29°; C2-N4-C11-C12 -105° | 0.00 |
| 2 | O1-C2-O3-H16 -1°; O1-C2-N4-C5 179°; C2-N4-C5-C6 -138°; C2-N4-C11-C12 -107° | 1.72 |
| 3 | O1-C2-O3-H16 1°; O1-C2-N4-C5 -175°; C2-N4-C5-C6 -53°; C2-N4-C11-C12 -40° | 2.06 |
| 4 | O1-C2-O3-H16 -177°; O1-C2-N4-C5 -3°; C2-N4-C5-C6 -29°; C2-N4-C11-C12 -68° | 3.71 |